Calculated conformers (gas phase, atoms numbered as in the SMILES, hydrogens last, from a machine-learned potential, ±0.4 kJ/mol):

CN(C)CNC(=O)CC=O:

| conformer | shape | relative energy (kJ/mol) |
| --- | --- | --- |
| 1 | C1-N2-C4-N5 -64°; N2-C4-N5-C6 97°; C4-N5-C6-O7 2°; N5-C6-C8-C9 14°; C6-C8-C9-O10 -10°; hydrogen bond N5-H···O10 1.95 Å | 0.0 |
| 2 | C1-N2-C4-N5 -70°; N2-C4-N5-C6 106°; C4-N5-C6-O7 3°; N5-C6-C8-C9 16°; C6-C8-C9-O10 -11°; hydrogen bond N5-H···O10 1.96 Å | 4.7 |
| 3 | C1-N2-C4-N5 64°; N2-C4-N5-C6 -98°; C4-N5-C6-O7 0°; N5-C6-C8-C9 120°; C6-C8-C9-O10 -135° | 5.7 |
| 4 | C1-N2-C4-N5 -71°; N2-C4-N5-C6 108°; C4-N5-C6-O7 3°; N5-C6-C8-C9 -118°; C6-C8-C9-O10 132° | 7.7 |

CN(C)CNC(=O)CCO:

| conformer | shape | relative energy (kJ/mol) |
| --- | --- | --- |
| 1 | C1-N2-C4-N5 -70°; N2-C4-N5-C6 107°; C4-N5-C6-O7 8°; N5-C6-C8-C9 -165°; C6-C8-C9-O10 -64°; hydrogen bond O10-H···O7 2.04 Å | 0.0 |
| 2 | C1-N2-C4-N5 168°; N2-C4-N5-C6 107°; C4-N5-C6-O7 3°; N5-C6-C8-C9 170°; C6-C8-C9-O10 63°; hydrogen bond O10-H···O7 2.05 Å | 0.3 |
| 3 | C1-N2-C4-N5 63°; N2-C4-N5-C6 -97°; C4-N5-C6-O7 -3°; N5-C6-C8-C9 -46°; C6-C8-C9-O10 73°; hydrogen bond N5-H···O10 2.04 Å | 5.1 |
| 4 | C1-N2-C4-N5 63°; N2-C4-N5-C6 98°; C4-N5-C6-O7 0°; N5-C6-C8-C9 -41°; C6-C8-C9-O10 72°; hydrogen bond N5-H···O10 2.03 Å | 5.6 |
| 5 | C1-N2-C4-N5 -174°; N2-C4-N5-C6 73°; C4-N5-C6-O7 -158°; N5-C6-C8-C9 -101°; C6-C8-C9-O10 83°; hydrogen bond O10-H···N2 1.89 Å | 8.4 |

CN(C)CNC(=O)CCc1ccccc1:

| conformer | shape | relative energy (kJ/mol) |
| --- | --- | --- |
| 1 | C1-N2-C4-N5 69°; N2-C4-N5-C6 -118°; C4-N5-C6-O7 -9°; N5-C6-C8-C9 -133°; C6-C8-C9-C10 60° | 0.0 |
| 2 | C1-N2-C4-N5 70°; N2-C4-N5-C6 -117°; C4-N5-C6-O7 2°; N5-C6-C8-C9 114°; C6-C8-C9-C10 -62° | 4.5 |
| 3 | C1-N2-C4-N5 -63°; N2-C4-N5-C6 -98°; C4-N5-C6-O7 1°; N5-C6-C8-C9 -135°; C6-C8-C9-C10 -177° | 7.1 |
| 4 | C1-N2-C4-N5 65°; N2-C4-N5-C6 79°; C4-N5-C6-O7 168°; N5-C6-C8-C9 112°; C6-C8-C9-C10 -67° | 10.4 |

CN(C)CNC(=O)CCl:

| conformer | shape | relative energy (kJ/mol) |
| --- | --- | --- |
| 1 | C1-N2-C4-N5 -63°; N2-C4-N5-C6 98°; C4-N5-C6-O7 1°; N5-C6-C8-Cl9 5° | 0.0 |
| 2 | C1-N2-C4-N5 69°; N2-C4-N5-C6 -109°; C4-N5-C6-O7 -3°; N5-C6-C8-Cl9 -6° | 3.5 |
| 3 | C1-N2-C4-N5 -66°; N2-C4-N5-C6 -69°; C4-N5-C6-O7 172°; N5-C6-C8-Cl9 -74° | 18.6 |

CN(C)CNC(=O)CF:

| conformer | shape | relative energy (kJ/mol) |
| --- | --- | --- |
| 1 | C1-N2-C4-N5 63°; N2-C4-N5-C6 -98°; C4-N5-C6-O7 -2°; N5-C6-C8-F9 0° | 0.0 |
| 2 | C1-N2-C4-N5 169°; N2-C4-N5-C6 109°; C4-N5-C6-O7 4°; N5-C6-C8-F9 2° | 3.0 |
| 3 | C1-N2-C4-N5 69°; N2-C4-N5-C6 91°; C4-N5-C6-O7 3°; N5-C6-C8-F9 0° | 9.2 |
| 4 | C1-N2-C4-N5 -68°; N2-C4-N5-C6 -55°; C4-N5-C6-O7 161°; N5-C6-C8-F9 -34° | 24.5 |

CN(C)CNC(=O)CP(C)(C)=O:

| conformer | shape | relative energy (kJ/mol) |
| --- | --- | --- |
| 1 | C1-N2-C4-N5 -61°; N2-C4-N5-C6 -97°; C4-N5-C6-O7 -1°; N5-C6-C8-P9 -47°; C6-C8-P9-C10 -69°; hydrogen bond N5-H···O12 2.02 Å | 0.0 |
| 2 | C1-N2-C4-N5 62°; N2-C4-N5-C6 99°; C4-N5-C6-O7 0°; N5-C6-C8-P9 -46°; C6-C8-P9-C10 -178°; hydrogen bond N5-H···O12 2.02 Å | 1.8 |